# Conformers of C1CCO[C@H]2CCCC[C@@H]2CC1, computed (isolated molecules, atoms numbered as in the SMILES, hydrogens last, ±0.4 kJ/mol)

conformer: shape | energy above the lowest (kJ/mol)
- 1: O4 on C5 equatorial; C11 on C10 equatorial | 0.0
- 2: O4 on C5 equatorial; C11 on C10 equatorial | 3.9
- 3: differs in other angles | 22.7
- 4: O4 on C5 equatorial; C11 on C10 equatorial | 26.3
- 5: differs in other angles | 30.7